Computed deprotonation enthalpies of C=CC(C=O)SC=CC(C)=O (isolated molecules, 298.15 K, machine-learned potential, ±2 kJ/mol)

| ion formed | atom | deprotonation enthalpy (kJ/mol) |
| --- | --- | --- |
| C=C[C-](C=O)SC=CC(C)=O | C | 1375 |
| C=CC(C=O)SC=CC([CH2-])=O | C | 1502 |